Calculated acidities (isolated molecules, 298.15 K, ±0.5 kcal/mol):

COC(=O)Cc1cccc(-c2ccc(C)cc2)c1

ion formed	atom	deprotonation enthalpy (kcal/mol)
COC(=O)[CH-]c1cccc(-c2ccc(C)cc2)c1	C	350.8

CS(=O)(=O)C1CCCCN1

ion formed	atom	deprotonation enthalpy (kcal/mol)
[CH2-]S(=O)(=O)C1CCCCN1	C	365.3
CS(=O)(=O)[C-]1CCCCN1	C	372.7

NC(=O)c1cc2ccccc2[nH]1

ion formed	atom	deprotonation enthalpy (kcal/mol)
NC(=O)c1cc2ccccc2[n-]1	N	339.1
[NH-]C(=O)c1cc2ccccc2[nH]1	N	348.8